## Electron affinities of radicals, computed (gas phase, 298.15 K, ±2 kJ/mol)

{"radical": "C1CC2COCCC2[N]1", "anion": "C1CC2COCCC2[N-]1", "electron_affinity_kj_per_mol": 90}